**Computed conformers of COC(=O)c1ccc2ccc(NC(C)=O)cc2n1 (gas phase, atoms numbered as in the SMILES, hydrogens last, ±0.1 kcal/mol)**

{"conformer": "1", "shape": "C1-O2-C3-O4 0°; O2-C3-C5-C6 180°; C10-C11-N12-C13 1°; C11-N12-C13-C14 178°", "energy_above_the_lowest_kcal_per_mol": 0.00}
{"conformer": "2", "shape": "C1-O2-C3-O4 0°; O2-C3-C5-C6 178°; C10-C11-N12-C13 179°; C11-N12-C13-C14 178°", "energy_above_the_lowest_kcal_per_mol": 0.65}
{"conformer": "3", "shape": "C1-O2-C3-O4 0°; O2-C3-C5-C6 1°; C10-C11-N12-C13 1°; C11-N12-C13-C14 178°", "energy_above_the_lowest_kcal_per_mol": 1.29}
{"conformer": "4", "shape": "C1-O2-C3-O4 0°; O2-C3-C5-C6 -1°; C10-C11-N12-C13 -178°; C11-N12-C13-C14 178°", "energy_above_the_lowest_kcal_per_mol": 2.39}